Conformers of O=C1CC[C@@H](c2ccccc2)C[C@@H]1O, calculated (gas phase, atoms numbered as in the SMILES, hydrogens last, from a machine-learned potential, ±0.4 kJ/mol)

conformer  shape                                                                      energy above the lowest (kJ/mol)
1          C4-C5-C6-C7 -120°; C12-C13-O14-H28 170°                                    0.0
2          C4-C5-C6-C7 75°; C12-C13-O14-H28 -128°; hydrogen bond O14-H···O1 2.04 Å    1.0
3          C4-C5-C6-C7 71°; C12-C13-O14-H28 -125°; hydrogen bond O14-H···O1 2.03 Å    1.3
4          C4-C5-C6-C7 -117°; C12-C13-O14-H28 -141°; hydrogen bond O14-H···O1 2.07 Å  2.9